# Isomers (calculated, gas phase, 298.15 K)

## C6H8O3S (±1.9 kJ/mol)

isomer	ΔH relative to the lowest isomer listed (kJ/mol)
CS[C@H]1C[C@H](C=O)C(=O)O1	0
CSC(=O)C(=O)CC(C)=O	6
CC(=O)CC(=O)SCC=O	17
CC(=O)CSC(=O)CC=O	20
COC(=O)CC(=O)/C=C\S	30
COC(=O)/C=C/C(=O)CS	47
CS/C=C\C(=O)OCC=O	66
CC(=O)CC(=S)OCC=O	78
Cc1ccc(S(C)(=O)=O)o1	87
Cc1cocc1S(C)(=O)=O	87
O=C(S)CCC(=O)[C@H]1CO1	103
COC(=O)C=C=C[S@](C)=O	220

## C7H13NO3 (±2 kJ/mol)

isomer	ΔH relative to the lowest isomer listed (kJ/mol)
CCCN(C=O)COC(C)=O	0
CCCN(C=O)CC(=O)OC	25
CC(=O)CCN(C=O)CCO	51
COCN(C=O)CCC(C)=O	80

## C10H9NO2S (±1 kJ/mol)

isomer	ΔH relative to the lowest isomer listed (kJ/mol)
O=[N+]([O-])c1ccc(/C=C/C=C/S)cc1	0
O=[N+]([O-])c1ccc(/C=C/C=C\S)cc1	0
O=[N+]([O-])c1ccc(/C=C\C=C\S)cc1	10
O=[N+]([O-])c1ccc(/C=C\C=C/S)cc1	10